**Dissociation curves (calculated, isolated molecules, molecules kept rigid in the shapes that they have in contact, zero with the same shapes far apart, ±0.4 kJ/mol)**

OC[C@@H](Cl)Br and C=O, Br···C

distance (Å)  energy (kJ/mol)
3.31          -17
3.51          -26
3.71          -29
3.91          -27
4.11          -24
4.41          -18
4.71          -13
5.21          -8
5.71          -5
6.71          -2
7.71          -1
9.71          0

COC(=O)CO and CCl, C···Cl

distance (Å)  energy (kJ/mol)
2.91          -8
3.11          -17
3.31          -18
3.51          -17
3.71          -15
4.01          -12
4.31          -9
4.81          -5
5.31          -3
6.31          -2
7.31          -1
9.31          0

Fc1cnco1 and c1ccsc1, C···C

distance (Å)  energy (kJ/mol)
2.86          -5
3.06          -13
3.26          -15
3.46          -14
3.66          -12
3.96          -9
4.26          -6
4.76          -4
5.26          -2
6.26          -1
7.26          0
9.26          0

N#CC/C=N/O and CNC(C)=O, C···O

distance (Å)  energy (kJ/mol)
2.60          -17
2.80          -30
3.00          -33
3.20          -31
3.40          -28
3.70          -23
4.00          -18
4.50          -12
5.00          -8
6.00          -4
7.00          -2
9.00          -1

CO and ClC(Cl)Cl, C···Cl

distance (Å)  energy (kJ/mol)
3.39          -7
3.59          -18
3.79          -21
3.99          -19
4.19          -17
4.49          -13
4.79          -9
5.29          -6
5.79          -4
6.79          -2
7.79          -1
9.79          0

SN1CC1 and CS, N···S

distance (Å)  energy (kJ/mol)
3.08          -8
3.28          -16
3.48          -18
3.68          -17
3.88          -15
4.18          -11
4.48          -8
4.98          -5
5.48          -3
6.48          -1
7.48          -1
9.48          0